Computed conformers (isolated molecules, atoms numbered as in the SMILES, hydrogens last, ±0.004 eV)

C#CCC(=O)c1cccc(CO)c1

| conformer | shape | relative energy (eV) |
| --- | --- | --- |
| 1 | C2-C3-C4-O5 -114°; C3-C4-C6-C7 2°; C9-C10-C11-O12 -47°; C10-C11-O12-H22 -59° | 0.000 |
| 2 | C2-C3-C4-O5 115°; C3-C4-C6-C7 -3°; C9-C10-C11-O12 -47°; C10-C11-O12-H22 -59° | 0.001 |
| 3 | C2-C3-C4-O5 -114°; C3-C4-C6-C7 -176°; C9-C10-C11-O12 155°; C10-C11-O12-H22 -60° | 0.003 |
| 4 | C2-C3-C4-O5 -115°; C3-C4-C6-C7 3°; C9-C10-C11-O12 -19°; C10-C11-O12-H22 174° | 0.030 |
| 5 | C2-C3-C4-O5 -112°; C3-C4-C6-C7 -180°; C9-C10-C11-O12 -168°; C10-C11-O12-H22 -174° | 0.034 |

C#CCC(=O)c1cccc(N(C)C)c1

| conformer | shape | relative energy (eV) |
| --- | --- | --- |
| 1 | C2-C3-C4-O5 -111°; C3-C4-C6-C7 -2°; C9-C10-N11-C12 -164° | 0.000 |
| 2 | C2-C3-C4-O5 -114°; C3-C4-C6-C7 179°; C9-C10-N11-C12 -165° | 0.015 |
| 3 | C2-C3-C4-O5 -1°; C3-C4-C6-C7 3°; C9-C10-N11-C12 165° | 0.028 |

C#CCC(=O)c1cccc(NC(C)=O)c1

| conformer | shape | relative energy (eV) |
| --- | --- | --- |
| 1 | C2-C3-C4-O5 -113°; C3-C4-C6-C7 2°; C9-C10-N11-C12 -1°; C10-N11-C12-C13 -177° | 0.000 |
| 2 | C2-C3-C4-O5 -114°; C3-C4-C6-C7 179°; C9-C10-N11-C12 -4°; C10-N11-C12-C13 -177° | 0.027 |
| 3 | C2-C3-C4-O5 -114°; C3-C4-C6-C7 178°; C9-C10-N11-C12 -3°; C10-N11-C12-C13 180° | 0.031 |
| 4 | C2-C3-C4-O5 0°; C3-C4-C6-C7 0°; C9-C10-N11-C12 -2°; C10-N11-C12-C13 -177° | 0.033 |
| 5 | C2-C3-C4-O5 0°; C3-C4-C6-C7 -179°; C9-C10-N11-C12 179°; C10-N11-C12-C13 -178° | 0.038 |